Proton affinities (computed, gas phase, 298.15 K, from a machine-learned potential, ±0.5 kcal/mol)

**CS(=O)(=O)BCc1ccc([N+](=O)[O-])cc1**

ion formed,atom,proton affinity (kcal/mol)
CS(=O)(=[OH+])BCc1ccc([N+](=O)[O-])cc1,O,198.5

**CS(=O)(=O)CBC1CO1**

ion formed,atom,proton affinity (kcal/mol)
CS(=O)(=[OH+])CBC1CO1,O,195.1
CS(=O)(=O)CBC1C[OH+]1,O,193.9

**CS(=O)(=O)CBN**

ion formed,atom,proton affinity (kcal/mol)
CS(=O)(=[OH+])CBN,O,196.2
CS(=O)(=O)CB[NH3+],N,192.5

**CS(=O)(=O)CBc1cccs1**

ion formed,atom,proton affinity (kcal/mol)
CS(=O)(=[OH+])CBc1cccs1,O,201.7

**CS(=O)BCc1ccc(Cl)cc1**

ion formed,atom,proton affinity (kcal/mol)
CS(=[OH+])BCc1ccc(Cl)cc1,O,220.2

**CS(=O)CBS**

ion formed,atom,proton affinity (kcal/mol)
CS(=[OH+])CBS,O,209.7

**CS(=O)CBc1ccc(C#N)cc1**

ion formed,atom,proton affinity (kcal/mol)
CS(=[OH+])CBc1ccc(C#N)cc1,O,214.2
CS(=O)CBc1ccc(C#[NH+])cc1,N,195.2

**CS(=O)CBc1ccc([N+](=O)[O-])cc1**

ion formed,atom,proton affinity (kcal/mol)
CS(=[OH+])CBc1ccc([N+](=O)[O-])cc1,O,213.7

**CSCBOC(F)(F)F**

ion formed,atom,proton affinity (kcal/mol)
C[SH+]CBOC(F)(F)F,S,197.0

**CSCB[Si](C)(C)C**

ion formed,atom,proton affinity (kcal/mol)
C[SH+]CB[Si](C)(C)C,S,206.1